# Conformers (computed, gas phase, atoms numbered as in the SMILES, hydrogens last, ±0.4 kJ/mol)

## O/N=C\[C@@H]1C[C@@]2(NO)NCC[C@@H]2C[C@H]1CNc1nncs1

| conformer | shape | energy above the lowest (kJ/mol) |
| --- | --- | --- |
| 1 | H22-O1-N2-C3 177°; N2-C3-C4-C5 68°; C5-C6-N7-O8 74°; C6-N7-O8-H28 -122°; C13-C14-C15-N16 -154° | 0.0 |
| 2 | H22-O1-N2-C3 173°; N2-C3-C4-C5 -128°; C5-C6-N7-O8 -37°; C6-N7-O8-H28 -127°; C13-C14-C15-N16 -170°; hydrogen bond N16-H···O1 2.27 Å | 1.6 |
| 3 | H22-O1-N2-C3 175°; N2-C3-C4-C5 61°; C5-C6-N7-O8 67°; C6-N7-O8-H28 -101°; C13-C14-C15-N16 57°; hydrogen bond O8-H···O1 2.14 Å | 3.0 |
| 4 | H22-O1-N2-C3 -179°; N2-C3-C4-C5 -72°; C5-C6-N7-O8 -168°; C6-N7-O8-H28 -127°; C13-C14-C15-N16 -59°; C3 on C4 axial; N7 on C6 axial; N9 on C6 equatorial; C11 on C12 equatorial; C15 on C14 axial | 7.9 |
| 5 | H22-O1-N2-C3 177°; N2-C3-C4-C5 63°; C5-C6-N7-O8 68°; C6-N7-O8-H28 -105°; C13-C14-C15-N16 -170°; hydrogen bond O8-H···O1 2.28 Å | 8.9 |

## Oc1nccs1

| conformer | shape | energy above the lowest (kJ/mol) |
| --- | --- | --- |
| 1 | H7-O1-C2-N3 0° | 0.0 |
| 2 | H7-O1-C2-N3 -179° | 16.5 |

## C=CCOCO

| conformer | shape | energy above the lowest (kJ/mol) |
| --- | --- | --- |
| 1 | C1-C2-C3-O4 -121°; C2-C3-O4-C5 74°; C3-O4-C5-O6 69°; O4-C5-O6-H14 63° | 0.0 |
| 2 | C1-C2-C3-O4 0°; C2-C3-O4-C5 178°; C3-O4-C5-O6 68°; O4-C5-O6-H14 65° | 1.1 |
| 3 | C1-C2-C3-O4 -128°; C2-C3-O4-C5 -177°; C3-O4-C5-O6 -68°; O4-C5-O6-H14 -64° | 2.0 |
| 4 | C1-C2-C3-O4 124°; C2-C3-O4-C5 180°; C3-O4-C5-O6 -69°; O4-C5-O6-H14 -65° | 2.7 |
| 5 | C1-C2-C3-O4 -124°; C2-C3-O4-C5 71°; C3-O4-C5-O6 -83°; O4-C5-O6-H14 71° | 5.4 |

## C=C[C@@H](CO)C[C@H](S)C=C

| conformer | shape | energy above the lowest (kJ/mol) |
| --- | --- | --- |
| 1 | C1-C2-C3-C4 117°; C2-C3-C4-O5 -178°; C3-C4-O5-H17 178°; C2-C3-C6-C7 64°; C3-C6-C7-S8 -173° | 0.0 |
| 2 | C1-C2-C3-C4 100°; C2-C3-C4-O5 -61°; C3-C4-O5-H17 49°; C2-C3-C6-C7 71°; C3-C6-C7-S8 57° | 2.6 |
| 3 | C1-C2-C3-C4 -25°; C2-C3-C4-O5 -61°; C3-C4-O5-H17 53°; C2-C3-C6-C7 56°; C3-C6-C7-S8 -169° | 6.4 |
| 4 | C1-C2-C3-C4 -9°; C2-C3-C4-O5 68°; C3-C4-O5-H17 66°; C2-C3-C6-C7 176°; C3-C6-C7-S8 -59° | 7.1 |
| 5 | C1-C2-C3-C4 123°; C2-C3-C4-O5 64°; C3-C4-O5-H17 73°; C2-C3-C6-C7 180°; C3-C6-C7-S8 -59° | 7.2 |

## C#CC/C=C/C=N/c1ccc(N)cc1

| conformer | shape | energy above the lowest (kJ/mol) |
| --- | --- | --- |
| 1 | C2-C3-C4-C5 0°; C4-C5-C6-N7 180°; C6-N7-C8-C9 144°; C10-C11-N12-H23 27° | 0.0 |
| 2 | C2-C3-C4-C5 125°; C4-C5-C6-N7 -180°; C6-N7-C8-C9 38°; C10-C11-N12-H23 26° | 1.7 |
| 3 | C2-C3-C4-C5 1°; C4-C5-C6-N7 -6°; C6-N7-C8-C9 145°; C10-C11-N12-H23 156° | 9.0 |
| 4 | C2-C3-C4-C5 124°; C4-C5-C6-N7 -10°; C6-N7-C8-C9 -38°; C10-C11-N12-H23 -26° | 13.0 |
| 5 | C2-C3-C4-C5 -124°; C4-C5-C6-N7 -3°; C6-N7-C8-C9 -37°; C10-C11-N12-H23 29° | 13.5 |